**Tautomers (calculated, gas phase, 298.15 K, ±1.9 to 4 kJ/mol)**

| tautomer A | tautomer B | ΔH (A to B) (kJ/mol) | ΔG (A to B) (kJ/mol) |
| --- | --- | --- | --- |
| COC(=O)C1CCN(C#N)C(=O)C1 | COC(O)=C1CCN(C#N)C(=O)C1 | 109 | 106 |
| COC(=O)C1CCN(C#N)C(=O)C1 | COC(=O)C1C=C(O)N(C#N)CC1 | 73 | 71 |
| COC(=O)C1CCN(C#N)C(=O)C1 | COC(O)=C1C=C(O)N(C#N)CC1 | 172 | 168 |
| CCC(=S)Cc1ccco1 | CCC(S)=Cc1ccco1 | -12 | -13 |
| CCC(=S)Cc1ccco1 | CC=C(S)Cc1ccco1 | -5 | -7 |
| CC1(C(=O)OC[N+](=O)[O-])CC1(C#N)S(=O)(=O)COC(F)(F)F | CC1(C(=O)OC=[N+]([O-])O)CC1(C#N)S(=O)(=O)COC(F)(F)F | 87 | 85 |
| Fc1nc(Cc2ccccc2)c[nH]1 | Fc1ncc(Cc2ccccc2)[nH]1 | 3 | 3 |
| COC(=O)C1CC(Br)C(=O)O1 | COC(=O)C1CC(Br)=C(O)O1 | 97 | 96 |
| COC(=O)C1CC(Br)C(=O)O1 | COC(O)=C1CC(Br)C(=O)O1 | 104 | 102 |
| COC(=O)C1CC(Br)C(=O)O1 | COC(O)=C1CC(Br)=C(O)O1 | 201 | 196 |
| O=C(NC(Cl)Cc1ccccc1)c1ccccc1 | OC(=NC(Cl)Cc1ccccc1)c1ccccc1 | 53 | 54 |